**Bonds broken and formed (calculated, gas phase, 298.15 K, bond dissociation enthalpies in kJ/mol, ±2 kJ/mol)**

CC(=N)OCO + chloromethane (CCl) -> methane (C) + N=C(CCl)OCO: ΔH -6.9 kJ/mol
  broken: H-C in CC(=N)OCO 403.3, C-Cl in chloromethane (CCl) 349.7
  formed: H-C in methane (C) 438.0, C-Cl in N=C(CCl)OCO 321.9

CC(=N)OCOC(C)=O + hydrogen fluoride (F) -> fluoromethane (CF) + CC(=O)OCOC=N: ΔH 85.2 kJ/mol
  broken: C-C in CC(=N)OCOC(C)=O 401.7, F-H in hydrogen fluoride (F) 570.3
  formed: C-F in fluoromethane (CF) 461.5, C-H in CC(=O)OCOC=N 425.3

CC(=N)OCOc1ccccc1 + methane (C) -> ethane (CC) + N=COCOc1ccccc1: ΔH 38.0 kJ/mol
  broken: C-C in CC(=N)OCOc1ccccc1 399.9, C-H in methane (C) 438.0
  formed: C-C in ethane (CC) 376.5, C-H in N=COCOc1ccccc1 423.4

CC(=N)OCc1ccc(C#N)cc1 + hydrogen fluoride (F) -> N#Cc1ccc(F)cc1 + COC(C)=N: ΔH 53.9 kJ/mol
  broken: C-C in CC(=N)OCc1ccc(C#N)cc1 427.5, F-H in hydrogen fluoride (F) 570.3
  formed: C-F in N#Cc1ccc(F)cc1 529.2, C-H in COC(C)=N 414.7